**Proton affinities, computed (isolated molecules, 298.15 K, machine-learned potential, ±2 kJ/mol)**

CC(C)(C)CC(=O)NCC(N)=O:

ion formed	atom	proton affinity (kJ/mol)
CC(C)(C)CC(=[OH+])NCC(N)=O	O	927.7

Sc1cccnc1Br:

ion formed	atom	proton affinity (kJ/mol)
Sc1ccc[nH+]c1Br	N	903.2
[SH2+]c1cccnc1Br	S	764.9

C=CCCC(=O)C=CO:

ion formed	atom	proton affinity (kJ/mol)
C=CCCC(=[OH+])C=CO	O	870.0

N#CCNC(=O)C(Cl)Cc1ccccc1:

ion formed	atom	proton affinity (kJ/mol)
N#CCNC(=[OH+])C(Cl)Cc1ccccc1	O	856.5
[NH+]#CCNC(=O)C(Cl)Cc1ccccc1	N	818.5

OCc1noc(Br)n1:

ion formed	atom	proton affinity (kJ/mol)
OCc1noc(Br)[nH+]1	N	844.4
OCc1nc(Br)o[nH+]1	N	829.8
[OH2+]Cc1noc(Br)n1	O	762.0

C=Cc1nccc(OC)n1:

ion formed	atom	proton affinity (kJ/mol)
C=Cc1nc(OC)cc[nH+]1	N	944.7
C=Cc1nccc(OC)[nH+]1	N	916.8
C=Cc1nccc([OH+]C)n1	O	752.4

NCC(=O)OCC1CC1:

ion formed	atom	proton affinity (kJ/mol)
[NH3+]CC(=O)OCC1CC1	N	914.9
NCC(=[OH+])OCC1CC1	O	887.8